**Enthalpies of isomers of C13H17OP (computed, isolated molecules, 298.15 K, ±1 kJ/mol)**

isomer: ΔH relative to the lowest isomer listed (kJ/mol)
- CP(C)[C@H](C=O)/C=C\Cc1ccccc1: 5.8
- CP(C)[C@H](C=O)/C=C/Cc1ccccc1: 0.0